# Electron affinities of radicals, computed (isolated molecules, 298.15 K, ±2 kJ/mol)

| radical | anion | electron affinity (kJ/mol) |
| --- | --- | --- |
| CS(=O)(=O)[CH]C=CCCc1ccccc1 | CS(=O)(=O)[CH-]C=CCCc1ccccc1 | 194 |
| CSCC=C[CH]C(=O)O | CSCC=C[CH-]C(=O)O | 194 |
| CS(=O)(=O)[CH]C=CCC1CC1 | CS(=O)(=O)[CH-]C=CCC1CC1 | 194 |
| [CH2]S(=O)(=O)CC=CCC1CC1 | [CH2-]S(=O)(=O)CC=CCC1CC1 | 219 |
| CS(=O)(=O)[CH]C=CCC=[N+]=[N-] | CS(=O)(=O)[CH-]C=CCC=[N+]=[N-] | 220 |
| [CH2]S(=O)(=O)CC=CCCc1ccccc1 | [CH2-]S(=O)(=O)CC=CCCc1ccccc1 | 227 |
| CS(=O)(=O)[CH]C=CCC(F)(F)F | CS(=O)(=O)[CH-]C=CCC(F)(F)F | 230 |
| CS(=O)(=O)[CH]C=CCC=O | CS(=O)(=O)[CH-]C=CCC=O | 232 |
| [CH2]S(=O)(=O)CC=CCC(F)(F)F | [CH2-]S(=O)(=O)CC=CCC(F)(F)F | 237 |
| [CH2]S(=O)(=O)CC=CCC=[N+]=[N-] | [CH2-]S(=O)(=O)CC=CCC=[N+]=[N-] | 240 |
| [CH2]S(=O)(=O)CC=CCCl | [CH2-]S(=O)(=O)CC=CCCl | 241 |
| [CH2]S(=O)(=O)CC=CCBr | [CH2-]S(=O)(=O)CC=CCBr | 241 |
| [CH2]S(=O)(=O)CC=CCC=O | [CH2-]S(=O)(=O)CC=CCC=O | 242 |
| CS(=O)(=O)CC=C[CH]C=O | CS(=O)(=O)CC=C[CH-]C=O | 245 |
| CS(=O)(=O)[CH]C=CCP(=O)(O)O | CS(=O)(=O)[CH-]C=CCP(=O)(O)O | 247 |
| [CH2]S(=O)(=O)CC=CC[N+](=O)[O-] | [CH2-]S(=O)(=O)CC=CC[N+](=O)[O-] | 257 |
| CS(=O)(=O)[CH]C=CC[N+](=O)[O-] | CS(=O)(=O)[CH-]C=CC[N+](=O)[O-] | 262 |
| [CH2]S(=O)(=O)CC=CCP(=O)(O)O | [CH2-]S(=O)(=O)CC=CCP(=O)(O)O | 276 |
| CSCC=CCC([O])=O | CSCC=CCC(=O)[O-] | 352 |
| CS(=O)(=O)CC=CCP([O])(=O)O | CS(=O)(=O)CC=CCP(=O)([O-])O | 458 |